Bond dissociation enthalpies of CC(N)OS(C)(=O)=O, calculated (isolated molecules, 298.15 K, from a machine-learned potential, ±0.5 kcal/mol):

bond: radicals formed; bond dissociation enthalpy (kcal/mol)
- C-C: [CH3] + CS(=O)(=O)O[CH]N; 92.7
- C-N: C[CH]OS(C)(=O)=O + [NH2]; 93.2
- C-O: C[CH]N + CS([O])(=O)=O; 90.0
- O-S: CC(N)[O] + C[S](=O)=O; 83.9
- C-S: CC(N)O[S](=O)=O + [CH3]; 78.5
- C-H: [CH2]C(N)OS(C)(=O)=O + [H]; 104.5
- C-H: C[C](N)OS(C)(=O)=O + [H]; 97.3
- N-H: CC([NH])OS(C)(=O)=O + [H]; 105.3
- C-H: [CH2]S(=O)(=O)OC(C)N + [H]; 105.3